Calculated conformers (isolated molecules, atoms numbered as in the SMILES, hydrogens last, machine-learned potential, ±0.4 kJ/mol)

O/C=C/[C@@H](O)c1ccc(F)cc1:

conformer,shape,ΔE (kJ/mol)
1,H13-O1-C2-C3 0°; C2-C3-C4-O5 114°; C3-C4-O5-H17 -47°; C3-C4-C6-C7 63°,0.0
2,H13-O1-C2-C3 1°; C2-C3-C4-O5 116°; C3-C4-O5-H17 172°; C3-C4-C6-C7 102°,4.0
3,H13-O1-C2-C3 0°; C2-C3-C4-O5 -2°; C3-C4-O5-H17 172°; C3-C4-C6-C7 -64°,4.7
4,H13-O1-C2-C3 180°; C2-C3-C4-O5 114°; C3-C4-O5-H17 -42°; C3-C4-C6-C7 78°,6.0
5,H13-O1-C2-C3 2°; C2-C3-C4-O5 -12°; C3-C4-O5-H17 -60°; C3-C4-C6-C7 99°,9.3

O/C=C\[C@@H](O)c1ccc(F)cc1:

conformer,shape,ΔE (kJ/mol)
1,H13-O1-C2-C3 6°; C2-C3-C4-O5 -16°; C3-C4-O5-H17 163°; C3-C4-C6-C7 -52°; hydrogen bond O1-H···O5 1.83 Å,0.0
2,H13-O1-C2-C3 7°; C2-C3-C4-O5 -30°; C3-C4-O5-H17 -67°; C3-C4-C6-C7 152°; hydrogen bond O1-H···O5 1.90 Å,4.3
3,H13-O1-C2-C3 6°; C2-C3-C4-O5 -154°; C3-C4-O5-H17 -179°; C3-C4-C6-C7 115°,14.5
4,H13-O1-C2-C3 -1°; C2-C3-C4-O5 112°; C3-C4-O5-H17 -37°; C3-C4-C6-C7 68°,16.6

C=C[C@@H](CCl)OC/C=C\COC:

conformer,shape,ΔE (kJ/mol)
1,C1-C2-C3-C4 117°; C2-C3-C4-Cl5 58°; C2-C3-O6-C7 68°; C3-O6-C7-C8 70°; O6-C7-C8-C9 -120°,0.0
2,C1-C2-C3-C4 116°; C2-C3-C4-Cl5 -172°; C2-C3-O6-C7 75°; C3-O6-C7-C8 72°; O6-C7-C8-C9 -120°,4.0
3,C1-C2-C3-C4 123°; C2-C3-C4-Cl5 -65°; C2-C3-O6-C7 72°; C3-O6-C7-C8 179°; O6-C7-C8-C9 158°,8.3
4,C1-C2-C3-C4 118°; C2-C3-C4-Cl5 57°; C2-C3-O6-C7 68°; C3-O6-C7-C8 180°; O6-C7-C8-C9 124°,8.4
5,C1-C2-C3-C4 117°; C2-C3-C4-Cl5 -172°; C2-C3-O6-C7 75°; C3-O6-C7-C8 -179°; O6-C7-C8-C9 -147°,9.0

O[C@@H](F)Cc1cccc2nnsc12:

conformer,shape,ΔE (kJ/mol)
1,H14-O1-C2-F3 -72°; O1-C2-C4-C5 -55°; C2-C4-C5-C6 93°,0.0
2,H14-O1-C2-F3 71°; O1-C2-C4-C5 69°; C2-C4-C5-C6 -98°,1.1
3,H14-O1-C2-F3 71°; O1-C2-C4-C5 70°; C2-C4-C5-C6 94°,1.2
4,H14-O1-C2-F3 66°; O1-C2-C4-C5 179°; C2-C4-C5-C6 96°,1.3